## Geometry and vibrations, calculated (gas phase, Å, at the energy minimum)

### CN(C)/C=C/[C@@H]1CCCS[C@H]1CNc1ccnnc1, C14H22N4S

41
CN(C)/C=C/[C@@H]1CCCS[C@H]1CNc1ccnnc1
H 1.6950 2.1548 -1.4733
H -2.0269 -1.2933 -3.5080
H 0.1608 -1.0982 0.9786
H -1.9970 0.9597 0.1966
C 0.1863 0.7522 2.0562
H 0.7525 1.9384 0.3739
H -0.2617 -1.0856 -3.5058
H -1.0592 0.0298 4.6810
H -0.0663 -0.9087 -1.2913
C -1.6185 -1.0267 2.1695
H -2.2310 2.0728 -1.7116
H -2.6143 1.5910 -3.3662
H 2.0503 1.3744 -3.7916
H -2.1511 -1.7561 1.5582
N 3.1320 -1.2966 -2.3155
C 2.1030 1.1725 -1.6560
H -0.3284 -2.4789 3.0995
N 2.2450 0.5383 0.6994
C -0.3530 -0.7249 4.3291
N 2.7824 -0.4607 -3.3013
H 2.4692 -0.2272 1.3163
C -1.2156 0.2215 0.0512
H 0.0697 -1.2206 5.2019
C 2.3025 0.7320 -2.9584
H -0.5288 1.5126 2.3871
C -0.8372 -0.1531 -1.1837
H -2.3579 -0.2796 2.4796
H 1.7247 2.2379 1.8166
H 3.2705 -1.6776 -0.3210
C -1.0423 -1.7100 3.4027
H -3.3255 0.7088 -1.9972
C -2.4248 1.2206 -2.3616
H -1.2740 0.0117 -4.4439
C -1.2135 -0.5577 -3.5182
C 1.2501 1.4601 1.2144
C 2.4201 0.2911 -0.6322
H -1.8449 -2.2080 3.9513
C 2.9682 -0.9385 -1.0550
C -0.5706 -0.3428 1.2844
S 1.0346 0.1130 3.5342
N -1.2742 0.3514 -2.3898

Vibrational wavenumbers, cm⁻¹: 18, 27, 49, 60, 70, 82, 104, 148, 157, 168, 187, 212, 229, 246, 256, 299, 307, 332, 350, 373, 396, 406, 424, 438, 477, 487, 523, 533, 569, 616, 645, 679, 703, 751, 756, 805, 814, 839, 852, 873, 886, 902, 912, 946, 979, 981, 997, 1015, 1032, 1054, 1056, 1083, 1087, 1109, 1111, 1116, 1125, 1130, 1150, 1154, 1172, 1199, 1216, 1224, 1249, 1260, 1288, 1299, 1309, 1318, 1324, 1328, 1347, 1367, 1376, 1388, 1390, 1395, 1399, 1411, 1449, 1471, 1476, 1481, 1485, 1493, 1495, 1496, 1500, 1515, 1528, 1546, 1610, 1633, 1704, 2972, 2982, 3006, 3015, 3028, 3030, 3039, 3041, 3076, 3078, 3082, 3085, 3108, 3119, 3128, 3131, 3152, 3153, 3156, 3183, 3213, 3578
Zero-point energy: 9.583 eV
Entropy at 298.15 K (vibrations below 60 cm^-1 counted as 60): 592.0 J/(mol K)
Rotational constants (GHz): 0.489, 0.246, 0.191

### CN(C)/C=C\[C@@H]1CCCS[C@@H]1CNc1ccnnc1, C14H22N4S

41
CN(C)/C=C\[C@@H]1CCCS[C@@H]1CNc1ccnnc1
H 2.0142 0.4340 2.9785
C 1.4248 -1.2105 -0.7241
C -0.3801 -2.9334 -0.8475
C -2.7592 -2.6126 -0.0399
N -1.6883 4.6137 0.2335
N -2.0140 1.2683 -1.1779
H 3.7259 1.7752 0.2116
H 3.0884 0.0065 -0.9441
H -3.5941 -3.0767 0.4832
C -0.0283 2.5981 -0.6526
C -1.2682 0.0358 -1.3228
H -1.2961 -3.9090 0.8356
S -2.3612 -1.1362 0.9295
C 2.2916 -0.2847 -0.2691
H 1.4782 4.0336 -0.1178
C 0.4175 3.8252 -0.1702
H 0.4218 -3.6685 -0.9344
C 1.8898 -0.2538 2.1455
H -0.3660 0.2354 -1.9017
C 0.1591 -1.7206 -0.0871
H -1.8761 -0.6490 -1.9119
H 1.6400 -1.5772 -1.7209
H 0.8425 -0.5374 2.1092
C 3.4937 1.2368 1.1276
H -0.6445 -2.6434 -1.8695
H -2.9523 1.1350 -0.8339
H -1.9044 -4.4494 -0.7254
H -0.4706 0.2039 0.6427
C -1.3995 2.3973 -0.6901
H 0.3560 -2.0556 0.9338
H -3.1168 -2.3177 -1.0282
H 3.2966 1.9678 1.9089
N -0.3632 4.8096 0.2607
H 0.6814 1.8432 -0.9567
C -1.5841 -3.5702 -0.1621
C -0.8857 -0.5932 0.0206
H -3.2587 3.3963 -0.2038
C -2.1773 3.4732 -0.2158
H 2.4876 -1.1522 2.3404
H 4.3699 0.6438 1.4179
N 2.3095 0.4184 0.9282

Vibrational wavenumbers, cm⁻¹: 15, 30, 38, 57, 68, 87, 105, 150, 156, 180, 195, 208, 240, 256, 266, 294, 304, 319, 364, 384, 396, 406, 438, 471, 488, 505, 525, 554, 615, 632, 674, 682, 710, 724, 751, 758, 814, 844, 846, 851, 885, 910, 919, 956, 958, 980, 991, 1000, 1009, 1042, 1058, 1069, 1081, 1091, 1109, 1116, 1125, 1130, 1146, 1155, 1171, 1210, 1213, 1234, 1263, 1268, 1286, 1296, 1304, 1310, 1325, 1329, 1348, 1361, 1382, 1387, 1393, 1404, 1407, 1449, 1454, 1473, 1480, 1486, 1488, 1499, 1501, 1503, 1509, 1518, 1526, 1535, 1612, 1632, 1689, 2982, 2989, 3019, 3030, 3040, 3044, 3054, 3064, 3073, 3080, 3090, 3105, 3106, 3111, 3133, 3145, 3150, 3158, 3165, 3176, 3211, 3586
Zero-point energy: 9.602 eV
Entropy at 298.15 K (vibrations below 60 cm^-1 counted as 60): 588.7 J/(mol K)
Rotational constants (GHz): 0.435, 0.272, 0.193

### CN(C)/C=C\c1nc([P@@](C)CCl)ccc1OC1CC1, C14H20ClN2OP

39
CN(C)/C=C\c1nc([P@@](C)CCl)ccc1OC1CC1
Cl -1.1003 0.2104 5.4197
H -3.1337 1.1302 0.2626
C -0.6921 -0.5167 -1.3827
N 3.1616 -0.0392 0.8767
H -1.7193 -0.9262 3.4532
H -2.3518 0.3728 -4.8254
H 3.3728 2.0086 0.9795
H -3.6483 0.5815 2.6362
C -1.1976 0.6104 1.0497
C 0.2701 -0.5348 -0.3408
H -2.6559 0.1233 -1.9590
H 4.7431 -1.1914 1.5768
C -3.1386 1.5015 2.9241
H 3.8653 -0.3278 2.8438
C -0.9982 -0.1407 3.6694
H -1.1842 -1.7127 -5.7059
C -0.6870 -1.1215 -4.9532
H 1.8313 1.4207 1.6513
C 2.7025 -1.0751 0.1286
H 2.0804 1.4385 -0.0932
C 4.2339 -0.2602 1.8163
H 0.0051 -0.4926 3.4526
O -0.3144 -1.1082 -2.5513
P -1.3217 1.3960 2.6968
H 0.3892 -1.0875 -5.0169
N -0.0056 0.0219 0.8423
H 4.9528 0.5585 1.7654
H -3.3301 1.7040 3.9772
H -3.5373 2.3343 2.3466
C 2.5718 1.2767 0.8635
C -1.9175 0.0846 -1.1727
H -2.1441 -1.7007 -3.3727
C -2.1801 0.6592 0.0737
C -1.3813 0.1153 -4.4290
C 1.5260 -1.2389 -0.5322
H 1.5028 -2.0478 -1.2473
H 3.4417 -1.8614 0.0109
H -0.7520 0.9474 -4.1519
C -1.2593 -1.1125 -3.5827

Vibrational wavenumbers, cm⁻¹: 20, 30, 45, 50, 63, 71, 78, 92, 104, 114, 146, 178, 188, 210, 216, 218, 249, 257, 260, 284, 309, 335, 372, 402, 424, 428, 461, 496, 536, 572, 635, 654, 686, 723, 743, 748, 759, 778, 786, 798, 803, 826, 836, 848, 881, 898, 927, 939, 942, 958, 1001, 1004, 1053, 1075, 1095, 1100, 1120, 1127, 1130, 1137, 1157, 1168, 1200, 1201, 1214, 1222, 1232, 1242, 1268, 1304, 1320, 1330, 1393, 1407, 1429, 1443, 1451, 1454, 1460, 1472, 1474, 1477, 1485, 1489, 1503, 1510, 1516, 1544, 1592, 1616, 1682, 3008, 3024, 3030, 3070, 3077, 3089, 3121, 3124, 3128, 3130, 3134, 3145, 3149, 3159, 3162, 3198, 3203, 3217, 3240, 3255
Zero-point energy: 8.687 eV
Entropy at 298.15 K (vibrations below 60 cm^-1 counted as 60): 638.5 J/(mol K)
Rotational constants (GHz): 0.398, 0.185, 0.137

### CN(C)CC#C[C@@H]1C[C@@H](CN)[C@@H]1NNC(N)=O, C11H21N5O

38
CN(C)CC#C[C@@H]1C[C@@H](CN)[C@@H]1NNC(N)=O
H 0.3717 0.1620 2.8693
H -0.2124 -2.3799 3.7838
C 1.7711 1.9574 -2.4811
H 0.7128 -3.3324 1.0950
O 0.9497 2.8339 1.3299
H 1.0951 0.3574 -1.2021
H 1.4017 1.4449 3.3258
C -1.3431 0.2880 -2.2394
H 0.3259 -0.8999 -3.1965
N 0.9702 0.9207 2.5855
C -0.0279 0.1164 -3.0473
H 0.7402 -1.7105 0.3641
N -1.0536 1.8732 -0.2234
H 1.3301 -1.9398 2.0124
H 2.5124 1.4107 -3.0685
H -0.8889 -3.7739 2.9259
C -0.6808 1.5398 -1.5870
H 1.8310 3.0805 -0.7627
N 2.4782 2.6960 -1.4421
C -1.7683 -2.3927 0.8352
C 0.5242 1.7072 1.5443
H -0.9022 0.3014 1.0922
N -0.3915 1.0983 0.7439
C 0.5813 -2.2583 1.2900
H -2.7480 -2.2893 1.3031
H -0.9280 2.4123 -2.1957
C -0.9638 -2.6847 3.0571
H 1.3098 2.6758 -3.1658
C -1.7115 -1.5634 -0.3671
H -0.1000 0.6250 -4.0090
C -1.5724 -0.7649 -1.2621
H -1.6394 -3.4551 0.5779
C 0.7050 0.9892 -2.0039
H -0.7920 2.8321 -0.0193
N -0.7521 -1.9681 1.8073
H -1.9492 -2.4497 3.4556
H -2.2497 0.4783 -2.8111
H 3.0643 2.0622 -0.9140

Vibrational wavenumbers, cm⁻¹: 34, 55, 61, 65, 72, 87, 109, 123, 143, 165, 200, 223, 247, 257, 274, 279, 302, 332, 362, 367, 389, 400, 409, 421, 453, 476, 496, 540, 560, 618, 663, 684, 704, 753, 770, 790, 839, 860, 871, 913, 938, 962, 1002, 1008, 1033, 1039, 1048, 1064, 1089, 1104, 1122, 1125, 1129, 1146, 1161, 1186, 1199, 1211, 1214, 1227, 1249, 1256, 1278, 1291, 1306, 1334, 1356, 1365, 1392, 1393, 1400, 1414, 1444, 1471, 1488, 1491, 1493, 1499, 1505, 1507, 1511, 1520, 1582, 1634, 1673, 1753, 2306, 2950, 2959, 2963, 3013, 3049, 3057, 3062, 3068, 3072, 3079, 3088, 3094, 3125, 3134, 3141, 3491, 3500, 3562, 3567, 3575, 3699
Zero-point energy: 9.022 eV
Entropy at 298.15 K (vibrations below 60 cm^-1 counted as 60): 583.2 J/(mol K)
Rotational constants (GHz): 0.612, 0.359, 0.273

### CN(C)CC#C[C@@H]1C[C@@H](CN)[C@H]1NNC(N)=O, C11H21N5O

38
CN(C)CC#C[C@@H]1C[C@@H](CN)[C@H]1NNC(N)=O
C 0.1882 -0.1111 2.7306
N -3.9236 -0.0820 0.1159
H 2.3466 1.1182 0.7496
H -2.2951 -1.2275 0.8864
C -3.4428 0.0577 -1.2504
C -3.6394 1.1019 0.9097
H 0.9980 1.4552 -1.3097
N 3.6023 1.4220 -1.1377
C -3.3844 -1.2708 0.7563
H -2.5648 1.2660 1.0611
C 3.8006 -0.0319 -1.1437
C 0.6723 0.4149 -1.3410
H -3.7588 -0.8196 -1.8162
N 1.8026 0.2999 0.9993
H -3.8335 -1.3767 1.7418
H 3.2605 1.7334 -2.0383
H 2.7322 -1.8614 -1.1885
C -0.7753 0.3256 -1.3944
H 0.9793 -1.2356 -2.7553
H 0.8179 -1.5448 3.9893
H 4.4391 -0.3716 -1.9670
C 2.4922 -0.7991 -1.2153
H -3.9285 0.9259 -1.6974
H 1.9508 0.1793 -3.1888
H 1.9936 -1.0423 2.8169
H 0.7855 -1.2397 0.0756
C 1.3941 -0.3805 -0.2092
C 1.5299 -0.3863 -2.3581
N 0.6885 0.7310 1.7494
H -4.0670 1.9777 0.4223
O -0.9255 0.0546 3.1919
H -4.0956 0.9895 1.8910
H -3.6355 -2.1486 0.1612
N 1.0369 -1.1063 3.1152
H 4.4892 1.8880 -0.9991
H -0.0579 1.1821 1.2343
C -1.9788 0.2065 -1.3744
H 4.3062 -0.2935 -0.2133

Vibrational wavenumbers, cm⁻¹: 21, 36, 47, 50, 70, 78, 87, 114, 131, 166, 182, 226, 230, 241, 256, 292, 318, 326, 346, 392, 396, 413, 417, 439, 448, 490, 524, 540, 576, 598, 602, 668, 714, 778, 785, 834, 839, 868, 885, 940, 952, 964, 975, 978, 1022, 1026, 1037, 1070, 1071, 1105, 1120, 1125, 1151, 1174, 1177, 1180, 1190, 1192, 1211, 1235, 1255, 1271, 1280, 1310, 1324, 1355, 1357, 1359, 1381, 1391, 1431, 1434, 1444, 1452, 1467, 1480, 1486, 1495, 1499, 1500, 1512, 1514, 1543, 1598, 1661, 1780, 2289, 2977, 2982, 2993, 3046, 3062, 3065, 3074, 3076, 3076, 3078, 3084, 3090, 3125, 3128, 3130, 3499, 3503, 3522, 3582, 3598, 3739
Zero-point energy: 9.027 eV
Entropy at 298.15 K (vibrations below 60 cm^-1 counted as 60): 590.1 J/(mol K)
Rotational constants (GHz): 0.606, 0.307, 0.229

### CN(C)CC#C[C@@H]1C[C@H](CN)[C@H]1NNC(N)=O, C11H21N5O

38
CN(C)CC#C[C@@H]1C[C@H](CN)[C@H]1NNC(N)=O
H -1.2970 -2.1388 -3.5788
N 1.2638 -4.0762 0.4586
H 0.4201 -2.3260 -1.8031
C 0.3926 -0.1767 -2.2348
H 2.4146 4.3261 2.9568
C -0.0280 3.3654 2.9602
C -0.4338 -0.9162 -0.3882
H -1.8192 -3.7850 -1.8273
H 2.3451 3.0426 1.7317
N -2.3185 -2.9009 -1.8467
H 0.1801 2.3005 2.7843
H -1.6876 -2.9725 0.1880
N -0.0884 -1.7941 0.7239
H -1.4211 -0.4546 -0.2728
C 0.0285 4.0025 0.6412
C -0.0704 -4.1211 0.2123
O -0.6338 -5.0692 -0.3138
H 0.3487 3.6326 3.9458
H 2.4750 4.7446 1.2416
N -0.7891 -3.0229 0.6619
C 0.4381 1.5110 -0.2699
C 0.2323 2.6412 0.1083
C 2.0316 4.0683 1.9711
H -2.1919 -0.9780 -2.6058
H -0.3224 0.5160 -2.6766
H 1.6703 -3.1951 0.7128
H -1.0405 4.2137 0.6822
C -0.2922 -1.4973 -1.8078
N 0.5878 4.2274 1.9669
H 1.2739 -0.2380 -2.8670
C -1.5607 -1.8677 -2.5493
H 1.6067 -0.2270 -0.4241
C 0.6326 0.1501 -0.7375
H -1.1073 3.5126 2.9524
H -0.3354 -1.3491 1.5989
H 1.8214 -4.8041 0.0578
H -3.2012 -3.0678 -2.3094
H 0.4753 4.7240 -0.0437

Vibrational wavenumbers, cm⁻¹: 3, 25, 34, 61, 72, 81, 104, 110, 145, 182, 202, 230, 250, 256, 260, 285, 300, 332, 348, 374, 395, 407, 414, 417, 467, 505, 521, 533, 575, 596, 619, 626, 726, 803, 808, 827, 842, 877, 902, 925, 956, 976, 998, 1025, 1035, 1050, 1070, 1071, 1074, 1105, 1118, 1123, 1127, 1160, 1169, 1184, 1192, 1194, 1202, 1242, 1247, 1264, 1277, 1310, 1331, 1347, 1359, 1360, 1362, 1406, 1430, 1441, 1441, 1465, 1481, 1488, 1491, 1498, 1502, 1508, 1517, 1522, 1526, 1597, 1676, 1768, 2290, 2961, 2968, 2985, 3007, 3046, 3048, 3064, 3068, 3074, 3076, 3077, 3092, 3122, 3124, 3139, 3448, 3472, 3510, 3579, 3611, 3757
Zero-point energy: 9.029 eV
Entropy at 298.15 K (vibrations below 60 cm^-1 counted as 60): 586.9 J/(mol K)
Rotational constants (GHz): 0.849, 0.190, 0.172